**Heats of reaction (computed, isolated molecules, 298.15 K, ±0.8 kcal/mol)**

reaction: type | reaction enthalpy (kcal/mol)
- C=CCC(O)O + O (water) -> CC(O)CC(O)O: addition of water to the C=C bond | -13.7
- CC(C)(C)c1nccc(C#N)n1 + ClCl (chlorine) -> CC(C)(C)c1nc(Cl)cc(C#N)n1 + Cl (hydrogen chloride): chlorination of the aromatic ring | -30.0
- CC(=O)Nc1cccnc1P(C)(C)=O + O[N+](=O)[O-] (nitric acid) -> CC(=O)Nc1cc([N+](=O)[O-])cnc1P(C)(C)=O + O (water): nitration of the aromatic ring with nitric acid | -27.0